Computed reaction energies (gas phase, 298.15 K, ±3 kJ/mol)

reaction	type	reaction enthalpy (kJ/mol)
OCc1cnc(F)nc1 + C = CO + Cc1cnc(F)nc1	exchange of groups with methane	15